## Reaction enthalpies from bond strengths, computed (gas phase, 298.15 K, bond dissociation enthalpies in kcal/mol, ±0.5 kcal/mol)

C#CCC(=O)CC(=O)O + ClCl (chlorine) -> O=C(O)CC(=O)CCl + C#CCl (chloroacetylene): ΔH -9.8 kcal/mol
  broken: C-C in C#CCC(=O)CC(=O)O 118.7, Cl-Cl in ClCl (chlorine) 57.8
  formed: C-Cl in O=C(O)CC(=O)CCl 76.7, C-Cl in C#CCl (chloroacetylene) 109.6